Conformers, calculated (isolated molecules, atoms numbered as in the SMILES, hydrogens last, ±0.4 kJ/mol):

**CN[C@@H]1SCSC[C@@]1(/C=N\O)OC**

conformer,shape,ΔE (kJ/mol)
1,C1-N2-C3-S4 -79°; C7-C8-C9-N10 153°; C9-N10-O11-H24 13°; C7-C8-O12-C13 -66°; N2 on C3 equatorial; C9 on C8 axial; O12 on C8 equatorial; hydrogen bond O11-H···N2 2.09 Å; hydrogen bond O11-H···O12 2.08 Å,0.00
2,C1-N2-C3-S4 -71°; C7-C8-C9-N10 -148°; C9-N10-O11-H24 -180°; C7-C8-O12-C13 177°; N2 on C3 axial; C9 on C8 equatorial; O12 on C8 axial,5.68
3,C1-N2-C3-S4 -141°; C7-C8-C9-N10 35°; C9-N10-O11-H24 -176°; C7-C8-O12-C13 -74°; N2 on C3 equatorial; C9 on C8 axial; O12 on C8 equatorial,7.38
4,C1-N2-C3-S4 -68°; C7-C8-C9-N10 -73°; C9-N10-O11-H24 177°; C7-C8-O12-C13 177°; hydrogen bond N2-H···O11 2.23 Å,11.16

**CN[C@@H]1SO[C@@](N)(C#CCO)[C@H]1C#N**

conformer,shape,ΔE (kJ/mol)
1,C1-N2-C3-S4 -67°; O5-C6-N7-H20 52°; C9-C10-O11-H24 -47°,0.00
2,C1-N2-C3-S4 -68°; O5-C6-N7-H20 53°; C9-C10-O11-H24 58°; hydrogen bond N2-H···N7 2.29 Å,3.04
3,C1-N2-C3-S4 -63°; O5-C6-N7-H20 -33°; C9-C10-O11-H24 56°,5.92
4,C1-N2-C3-S4 -162°; O5-C6-N7-H20 -68°; C9-C10-O11-H24 51°; hydrogen bond N7-H···N2 2.22 Å,6.69
5,C1-N2-C3-S4 -68°; O5-C6-N7-H20 53°; C9-C10-O11-H24 -179°; hydrogen bond N2-H···N7 2.29 Å,7.34

**CN[C@@H]1SO[C@](N)(C#CCO)[C@@H]1C#N**

conformer,shape,ΔE (kJ/mol)
1,C1-N2-C3-S4 -63°; O5-C6-N7-H20 -73°; C9-C10-O11-H24 -56°,0.00
2,C1-N2-C3-S4 -63°; O5-C6-N7-H20 -72°; C9-C10-O11-H24 56°,0.76
3,C1-N2-C3-S4 -63°; O5-C6-N7-H20 -71°; C9-C10-O11-H24 -55°,1.75
4,C1-N2-C3-S4 -63°; O5-C6-N7-H20 -75°; C9-C10-O11-H24 180°,6.00
5,C1-N2-C3-S4 -63°; O5-C6-N7-H20 -168°; C9-C10-O11-H24 52°,11.11

**CN[C@@H]1SO[C@](N)(C#CCO)[C@H]1C#N**

conformer,shape,ΔE (kJ/mol)
1,C1-N2-C3-S4 -66°; O5-C6-N7-H20 -69°; C9-C10-O11-H24 -180°,0.00
2,C1-N2-C3-S4 -67°; O5-C6-N7-H20 179°; C9-C10-O11-H24 55°,11.43
3,C1-N2-C3-S4 -67°; O5-C6-N7-H20 177°; C9-C10-O11-H24 53°,11.61
4,C1-N2-C3-S4 71°; O5-C6-N7-H20 -72°; C9-C10-O11-H24 -55°,15.13
5,C1-N2-C3-S4 -178°; O5-C6-N7-H20 -71°; C9-C10-O11-H24 -55°,15.15